Enthalpies of homolysis of C=NOC(=O)Cc1ccc(OC)cc1, calculated (isolated molecules, 298.15 K, from a machine-learned potential, ±0.6 kcal/mol)

bond,radicals formed,enthalpy of homolysis (kcal/mol)
N-O,C=[N] + COc1ccc(CC([O])=O)cc1,49.0
C-O,C=N[O] + COc1ccc(C[C]=O)cc1,71.6
C-C,C=NO[C]=O + [CH2]c1ccc(OC)cc1,78.1
C-C,[CH2]C(=O)ON=C + COc1cc[c]cc1,99.3
C-O,C=NOC(=O)Cc1cc[c]cc1 + C[O] (methoxy radical),101.9
C-O,C=NOC(=O)Cc1ccc([O])cc1 + [CH3] (methyl radical),64.4
C-H,[CH]=NOC(=O)Cc1ccc(OC)cc1 + [H] (hydrogen atom),104.5
C-H,C=NOC(=O)[CH]c1ccc(OC)cc1 + [H] (hydrogen atom),82.5
C-H,C=NOC(=O)Cc1[c]cc(OC)cc1 + [H] (hydrogen atom),113.1
C-H,C=NOC(=O)Cc1c[c]c(OC)cc1 + [H] (hydrogen atom),112.6
C-H,[CH2]Oc1ccc(CC(=O)ON=C)cc1 + [H] (hydrogen atom),97.6